**Proton affinities of C=CC=CC1CC1c1ccc(C#N)cc1, computed (gas phase, 298.15 K, from a machine-learned potential, ±3 kJ/mol)**

{"ion_formed": "C=CC=CC1CC1c1ccc(C#[NH+])cc1", "atom": "N", "proton_affinity_kj_per_mol": 834.3}